**Acidities, computed (gas phase, 298.15 K, ±2 kJ/mol)**

CC(C)(C)COCS(C)(=O)=O

{"ion_formed": "[CH2-]S(=O)(=O)COCC(C)(C)C", "atom": "C", "deprotonation_enthalpy_kj_per_mol": 1521}
{"ion_formed": "CC(C)(C)CO[CH-]S(C)(=O)=O", "atom": "C", "deprotonation_enthalpy_kj_per_mol": 1537}

CN(C)C1(C(F)F)CCNC1

{"ion_formed": "CN(C)C1(C(F)F)CC[N-]C1", "atom": "N", "deprotonation_enthalpy_kj_per_mol": 1593}

Cc1cc(C2CC2)n[nH]1

{"ion_formed": "Cc1cc(C2CC2)n[n-]1", "atom": "N", "deprotonation_enthalpy_kj_per_mol": 1482}